**Conformers (computed, isolated molecules, atoms numbered as in the SMILES, hydrogens last, ±0.004 eV)**

**CC(=O)Cc1ccc(S)o1**

conformer: shape | relative energy (eV)
1: C1-C2-C4-C5 34°; C2-C4-C5-C6 -118°; C7-C8-S9-H18 -110° | 0.000
2: C1-C2-C4-C5 -41°; C2-C4-C5-C6 -93°; C7-C8-S9-H18 -109° | 0.000
3: C1-C2-C4-C5 -39°; C2-C4-C5-C6 -91°; C7-C8-S9-H18 108° | 0.004
4: C1-C2-C4-C5 -61°; C2-C4-C5-C6 -92°; C7-C8-S9-H18 107° | 0.011
5: C1-C2-C4-C5 -39°; C2-C4-C5-C6 115°; C7-C8-S9-H18 1° | 0.085

**CC(=O)Cc1ccc([N+](=O)[O-])o1**

1: C1-C2-C4-C5 -73°; C2-C4-C5-C6 -94°; C7-C8-N9-O10 -1° | 0.000
2: C1-C2-C4-C5 -70°; C2-C4-C5-C6 -88°; C7-C8-N9-O10 179° | 0.001
3: C1-C2-C4-C5 170°; C2-C4-C5-C6 10°; C7-C8-N9-O10 -179° | 0.003
4: C1-C2-C4-C5 -161°; C2-C4-C5-C6 -61°; C7-C8-N9-O10 0° | 0.028

**CC(=O)Nc1ccc(-c2ccc(C)cc2)o1**

1: C1-C2-N4-C5 179°; C2-N4-C5-C6 0°; C7-C8-C9-C10 180° | 0.000
2: C1-C2-N4-C5 -178°; C2-N4-C5-C6 -1°; C7-C8-C9-C10 -1° | 0.004
3: C1-C2-N4-C5 0°; C2-N4-C5-C6 0°; C7-C8-C9-C10 179° | 0.097
4: C1-C2-N4-C5 -2°; C2-N4-C5-C6 -178°; C7-C8-C9-C10 -1° | 0.136

**CC(=O)Nc1ccc(-c2ccco2)o1**

1: C1-C2-N4-C5 -179°; C2-N4-C5-C6 0°; C7-C8-C9-C10 -180° | 0.000
2: C1-C2-N4-C5 6°; C2-N4-C5-C6 -109°; C7-C8-C9-C10 -179° | 0.043
3: C1-C2-N4-C5 -7°; C2-N4-C5-C6 104°; C7-C8-C9-C10 179° | 0.043
4: C1-C2-N4-C5 -179°; C2-N4-C5-C6 0°; C7-C8-C9-C10 0° | 0.059
5: C1-C2-N4-C5 0°; C2-N4-C5-C6 1°; C7-C8-C9-C10 180° | 0.100

**CC(=O)Nc1ccc(C(C)(C)C)o1**

1: C1-C2-N4-C5 -179°; C2-N4-C5-C6 -1°; C7-C8-C9-C10 -120° | 0.000
2: C1-C2-N4-C5 0°; C2-N4-C5-C6 -9°; C7-C8-C9-C10 1° | 0.088
3: C1-C2-N4-C5 173°; C2-N4-C5-C6 101°; C7-C8-C9-C10 2° | 0.095
4: C1-C2-N4-C5 2°; C2-N4-C5-C6 178°; C7-C8-C9-C10 0° | 0.135

**CC(=O)Nc1ccc(CCO)o1**

1: C1-C2-N4-C5 -178°; C2-N4-C5-C6 1°; C7-C8-C9-C10 -114°; C8-C9-C10-O11 -69°; C9-C10-O11-H23 53° | 0.000
2: C1-C2-N4-C5 -7°; C2-N4-C5-C6 101°; C7-C8-C9-C10 -121°; C8-C9-C10-O11 -72°; C9-C10-O11-H23 51° | 0.037
3: C1-C2-N4-C5 -179°; C2-N4-C5-C6 2°; C7-C8-C9-C10 -109°; C8-C9-C10-O11 179°; C9-C10-O11-H23 68° | 0.043
4: C1-C2-N4-C5 179°; C2-N4-C5-C6 1°; C7-C8-C9-C10 -111°; C8-C9-C10-O11 66°; C9-C10-O11-H23 -172° | 0.060
5: C1-C2-N4-C5 179°; C2-N4-C5-C6 1°; C7-C8-C9-C10 64°; C8-C9-C10-O11 -66°; C9-C10-O11-H23 -70° | 0.110